**Computed conformers (gas phase, atoms numbered as in the SMILES, hydrogens last, machine-learned potential, ±0.4 kJ/mol)**

O=C(/C=C/Oc1ccccc1)Cc1ccccc1:

conformer: shape | energy above the lowest (kJ/mol)
- 1: O1-C2-C3-C4 -178°; C3-C4-O5-C6 -159°; C4-O5-C6-C7 -151°; O1-C2-C12-C13 115°; C2-C12-C13-C14 137° | 0.0
- 2: O1-C2-C3-C4 -178°; C3-C4-O5-C6 -160°; C4-O5-C6-C7 34°; O1-C2-C12-C13 106°; C2-C12-C13-C14 -52° | 0.3
- 3: O1-C2-C3-C4 -1°; C3-C4-O5-C6 3°; C4-O5-C6-C7 -105°; O1-C2-C12-C13 115°; C2-C12-C13-C14 -73° | 1.8
- 4: O1-C2-C3-C4 2°; C3-C4-O5-C6 165°; C4-O5-C6-C7 148°; O1-C2-C12-C13 113°; C2-C12-C13-C14 113° | 3.3
- 5: O1-C2-C3-C4 -1°; C3-C4-O5-C6 -166°; C4-O5-C6-C7 35°; O1-C2-C12-C13 112°; C2-C12-C13-C14 114° | 3.5

O=C(/C=C\Oc1ccccc1)Cc1ccccc1:

- 1: O1-C2-C3-C4 -172°; C3-C4-O5-C6 -146°; C4-O5-C6-C7 -148°; O1-C2-C12-C13 -116°; C2-C12-C13-C14 38° | 0.0
- 2: O1-C2-C3-C4 171°; C3-C4-O5-C6 151°; C4-O5-C6-C7 147°; O1-C2-C12-C13 113°; C2-C12-C13-C14 137° | 0.2
- 3: O1-C2-C3-C4 -174°; C3-C4-O5-C6 -151°; C4-O5-C6-C7 35°; O1-C2-C12-C13 -109°; C2-C12-C13-C14 47° | 0.3
- 4: O1-C2-C3-C4 -175°; C3-C4-O5-C6 -160°; C4-O5-C6-C7 36°; O1-C2-C12-C13 -9°; C2-C12-C13-C14 74° | 10.0

CC/C(=N/CN)OC:

- 1: C1-C2-C3-N4 0°; C3-N4-C5-N6 180°; N4-C5-N6-H16 -58°; C2-C3-O7-C8 0° | 0.0
- 2: C1-C2-C3-N4 -99°; C3-N4-C5-N6 175°; N4-C5-N6-H16 -58°; C2-C3-O7-C8 21° | 4.1
- 3: C1-C2-C3-N4 -94°; C3-N4-C5-N6 74°; N4-C5-N6-H16 -61°; C2-C3-O7-C8 13° | 7.8